## Computed tautomeric equilibria (gas phase, 298.15 K, ±0.4 kcal/mol)

tautomer A: tautomer B; ΔH (A to B) (kcal/mol); ΔG (A to B) (kcal/mol)
COC(=N)CCC(C)=O: COC(=N)CC=C(C)O; 8.5; 9.7
COC(=N)CCC(C)=O: C=C(O)CCC(=N)OC; 10.4; 11.7